## Geometry, computed (gas phase, Å, at the energy minimum)

38
C14H21NOS
C -2.0189 1.3874 0.1950
H -0.9978 -3.5784 -4.0525
H -3.4946 0.9515 1.6870
C 1.7125 0.4944 1.9505
H -2.3367 2.4256 0.3172
H 3.3327 -0.4584 0.9055
H 1.2853 -2.5489 -3.1648
C 0.1512 0.0025 0.0489
H -2.6900 -0.4679 1.0746
C -0.8191 -2.5738 -3.7060
H 1.8207 -1.0863 -0.7310
H 1.0332 -1.4170 1.3594
O 2.3898 0.8533 -0.3678
C 0.3457 -2.0250 -3.2457
H 2.1566 0.0737 -2.8116
C 0.5867 -0.4199 1.4666
H -0.0375 2.0400 0.7300
H -1.0756 -1.4999 2.2846
C -0.5059 1.3872 -0.0061
H -1.0981 1.5171 2.7236
H -0.5543 -0.7417 -0.3370
S -2.0325 -1.3865 -3.6772
C -0.5349 -0.5727 2.4967
C 2.8436 0.5247 0.9354
H 0.9182 1.2661 -2.4422
C -2.5191 0.5660 1.3864
H 3.5921 1.2719 1.1910
H -2.4958 1.0237 -0.7173
C -1.5763 0.5428 2.5913
C 1.2031 0.2262 -2.3051
C 0.1542 -0.6581 -2.9004
N -1.0698 -0.1922 -3.0837
H -0.0636 -0.7123 3.4738
H 2.1025 0.1240 2.9017
C 1.4114 -0.0671 -0.8230
H -0.3058 1.8521 -0.9704
H -2.1612 0.3683 3.4962
H 1.3483 1.5075 2.1267
SMILES: c1cc(C[C@H]2OCC[C@H]3CCCCC[C@H]32)ns1

38
C14H21NOS
O -2.4535 0.3921 -0.4067
H 2.6819 -2.3213 0.4140
S -0.0625 0.4397 4.1921
H 1.9295 -1.3041 1.6243
N -0.4857 -0.7399 3.1244
H 0.0161 -0.4911 -2.4172
C 0.7374 -1.6301 -0.1269
H -1.2909 2.5588 4.0618
H 0.1273 0.3571 0.4917
H -2.5198 0.0568 -2.4379
H 2.5631 0.6921 0.5603
H 0.1977 -2.3773 0.4555
C -1.9054 1.0243 2.6015
H -3.0420 1.6505 -1.8632
C -2.2979 0.8674 -1.7306
C -0.8936 1.3818 -1.9447
C 2.7487 0.0422 -1.4673
C 0.1405 0.2951 -1.6601
C 2.0887 -1.4140 0.5501
H 1.5830 1.8073 -1.2085
H -1.8470 -1.5173 -0.8549
C -0.1178 -0.3654 -0.2956
H 3.6357 0.5751 -1.8147
H 3.9316 -0.3546 0.2950
C 1.5358 0.9009 -1.8221
C -1.4627 -0.3040 2.3469
H -0.7800 1.7476 -2.9682
H -1.6110 -2.1988 1.4376
H -2.6835 1.5156 2.0409
C -1.6035 -0.7149 -0.1405
C -1.9844 -1.1934 1.2618
H -0.7255 2.2276 -1.2725
H 1.6239 1.2342 -2.8602
H 2.7278 -0.9038 -2.0159
C 2.8816 -0.2121 0.0346
H -3.0736 -1.2269 1.3004
H 0.8848 -2.0734 -1.1154
C -1.1947 1.5761 3.6303
SMILES: c1cc(C[C@H]2OCC[C@H]3CCCCC[C@@H]32)ns1

38
C14H21NOS
H -3.4641 0.2237 -0.7179
C 0.0910 1.6839 1.8897
H -2.2146 0.1510 -1.9626
N -1.8289 -2.2962 -1.7679
H 1.3044 -0.7312 -2.2867
C -0.0281 0.2983 -0.1849
H -0.2377 1.2351 -2.1023
C -1.3649 1.3722 2.2352
H 2.4493 1.7065 0.7088
H 3.9496 -0.4503 0.4333
O -1.9363 0.4370 1.3281
C -1.5079 0.6764 -0.0032
H 3.6800 -0.4226 -1.9298
H 2.6450 0.5874 2.0328
H 0.1574 2.5723 1.2560
C 0.7149 0.5050 1.1521
C -2.4428 -0.0972 -0.9272
C -2.3377 -1.5838 -0.7760
H -2.6654 -4.4705 0.8740
C 1.6696 0.2823 -2.0974
H -1.6336 1.7464 -0.2263
H -1.9688 2.2859 2.2440
C 2.9291 -0.2913 0.0808
H 0.0095 -0.7677 -0.4245
C -2.7268 -2.3233 0.3755
H 2.4371 -1.2682 0.1149
H 0.9183 2.0408 -1.0710
H 0.5352 -0.3922 1.7523
H 0.6440 1.9087 2.8033
C 2.2258 0.6834 1.0285
H -1.4371 0.9048 3.2161
H 3.4526 1.2107 -1.3434
H -3.1391 -1.8755 1.2644
C 3.0009 0.2137 -1.3584
C 0.5623 1.0526 -1.3801
S -1.8041 -3.8875 -1.3478
C -2.4817 -3.6553 0.1935
H 1.8437 0.7347 -3.0759
SMILES: c1cc(C[C@H]2OCC[C@@H]3CCCCC[C@@H]32)ns1

16
C3H7ClN2OS2
H -0.8190 -1.6554 3.3754
O 1.2117 -0.9538 1.4660
N -0.7725 0.3026 0.4518
S -1.5007 1.4120 -1.8360
S -0.2147 -1.1534 1.1776
Cl 2.1741 1.9899 -2.5676
C -0.4546 0.5869 -0.8690
H -2.1731 -0.8779 2.5177
H -1.7115 0.5933 0.6870
H -0.7783 0.1108 3.0958
H 0.5476 0.4357 -3.2489
H 2.0818 -0.3460 -2.7375
C -1.1005 -0.8501 2.7018
H 1.4041 -0.1297 -0.4816
N 0.7721 0.1338 -1.2282
C 1.3333 0.4011 -2.5043
SMILES: C[S@](=O)NC(=S)NCCl

29
C10H18O
H -2.0869 2.8853 -0.2839
C -1.4429 -0.0117 -2.0302
H -2.4541 0.7355 0.9528
H 0.3445 2.2436 -0.1028
H 0.5183 -1.2103 -0.3553
H 1.7183 0.0844 1.4147
H 4.6800 -1.8617 0.3538
H 2.6777 -2.8434 1.3086
H -0.7783 -0.8706 -1.9521
H 0.3587 2.0568 -1.8609
H -2.0119 2.6393 -2.0324
H -3.2364 1.7999 -1.0748
H -2.1213 -0.5965 2.5995
H -2.4683 -0.3816 -2.0346
C -1.5678 0.3401 0.4608
C -0.9284 -0.6425 1.1060
C 0.1899 1.5353 -0.9172
C 2.7323 -1.7698 1.1573
C 3.8361 -1.2448 0.6270
C 0.3034 -1.3792 0.6955
H 0.1134 -2.4475 0.8219
C -1.2361 0.9767 -0.8778
C -2.2022 2.1468 -1.0783
H 3.9226 -0.1788 0.4592
H -1.2508 0.4780 -2.9868
O -1.3541 -1.1068 2.3287
H 0.9424 0.7534 -0.8321
H 1.2807 -1.1484 2.5921
C 1.5213 -0.9817 1.5409
SMILES: C=CCC/C(O)=C\C(C)(C)C